Conformers of CC(=O)O[C@H]1CC[C@@H]1c1ccc(C#N)cc1, computed (gas phase, atoms numbered as in the SMILES, hydrogens last, ±0.1 kcal/mol):

conformer,shape,energy above the lowest (kcal/mol)
1,C1-C2-O4-C5 -180°; C2-O4-C5-C6 147°; C7-C8-C9-C10 -117°,0.00
2,C1-C2-O4-C5 -180°; C2-O4-C5-C6 74°; C7-C8-C9-C10 33°,0.07
3,C1-C2-O4-C5 180°; C2-O4-C5-C6 78°; C7-C8-C9-C10 -51°,0.17